## Dissociation curves of CC(=O)CN and NC=O (formamide), O···H (calculated, isolated molecules, molecules kept rigid in the shapes that they have in contact, zero with the same shapes far apart, from a machine-learned potential, ±0.1 kcal/mol)

| distance (Å) | energy (kcal/mol) |
| --- | --- |
| 1.58 | -5.0 |
| 1.78 | -9.4 |
| 1.98 | -10.3 |
| 2.18 | -9.8 |
| 2.38 | -8.7 |
| 2.68 | -7.0 |
| 2.98 | -5.4 |
| 3.48 | -3.5 |
| 3.98 | -2.3 |
| 4.98 | -1.1 |
| 5.98 | -0.6 |
| 7.98 | -0.2 |